Heats of reaction (calculated, gas phase, 298.15 K, ±4 kJ/mol):

reaction	heat of reaction (kJ/mol)	ΔG (kJ/mol)
CC(=O)CC(CCCN)Cc1ccccc1 + O -> CC(O)(O)CC(CCCN)Cc1ccccc1	-9.0	40.7
CC(=O)CC(CCCN)Cc1ccccc1 + C#N -> CC(O)(C#N)CC(CCCN)Cc1ccccc1	-29.3	20.3
C#Cc1ccc2ccc(C3CC3)nc2c1 + O[N+](=O)[O-] -> C#Cc1ccc2ccc(C3CC3)nc2c1[N+](=O)[O-] + O	-99.4	-94.3
C#Cc1ccc2ccc(C3CC3)nc2c1 + ClCl -> C#Cc1ccc2ccc(C3(Cl)CC3)nc2c1 + Cl	-116.7	-112.3